Reaction energies (computed, gas phase, 298.15 K, machine-learned potential, ±3 kJ/mol)

reaction: type, heat of reaction (kJ/mol)
- O=C(CCl)ONc1ncc[nH]1 + hydrogen chloride (Cl) → CC(=O)ONc1ncc[nH]1 + chlorine (ClCl): reverse of the chlorination of a saturated carbon, 94
- CC(=O)ONc1ncc([N+](=O)[O-])[nH]1 + water (O) → CC(=O)ONc1ncc[nH]1 + nitric acid (O[N+](=O)[O-]): reverse of the nitration of the aromatic ring with nitric acid, 114